## Bracelet cut from silicon carbide, C7H20Si7, heated, 1.5 ps at each temperature, computed

| temperature (K) | bonds left from before heating | pieces | outcome |
| --- | --- | --- | --- |
| 300 | 100% | 1 | holds its shape |
| 700 | 100% | 1 | holds its shape |
| 1100 | 100% | 1 | holds its shape |
| 1600 | 100% | 1 | holds its shape |
| 2200 | 100% | 1 | holds its shape |

## Castle cut from copper chloride, Cu26Cl26

Root-mean-square spreads of the atoms along three axes (Å): as cut 4.8 × 4.3 × 2.9, relaxed 4.2 × 3.2 × 1.6

Energy released: 32.4 eV, ±2%

## Dog cut from potassium bromide, K31Br31, heated, 1.5 ps at each temperature

temperature (K)	bonds left from before heating	pieces	outcome
300	99%	1	holds its shape
700	91%	1	bends but holds
1100	85%	1	bends but holds
1600	69%	1	loses its order
2200	51%	1	loses its order

## Ladder cut from magnesium oxide, Mg26O26

Root-mean-square spreads of the atoms along three axes (Å): as cut 5.0 × 3.2 × 0.9, relaxed 3.7 × 2.6 × 1.4

Energy released: 36.1 eV, ±2%

## Skateboard cut from table salt, Na29Cl29

Root-mean-square spreads of the atoms along three axes (Å): as cut 5.7 × 4.8 × 1.9, relaxed 4.6 × 3.4 × 2.3

Energy released: 30.3 eV, ±2%

As cut (Å):
Na (-8.24, -5.55, -2.71); Na (-8.24, 5.53, -2.77); Na (-5.52, -8.28, -2.73); Na (-5.47, -5.50, -5.48); Cl (-5.50, -5.52, -2.74); Na (-5.53, -5.53, -0.02); Cl (-5.49, -2.75, -5.49); Na (-5.50, -2.76, -2.72); Cl (-5.54, -2.73, 0.02); Cl (-5.52, 0.05, -2.74); Na (-5.49, 0.01, -0.00); Cl (-5.47, 2.72, -5.48); Na (-5.51, 2.76, -2.75); Cl (-5.48, 2.80, -0.03); Na (-5.48, 5.52, -5.53); Cl (-5.51, 5.48, -2.74); Na (-5.50, 5.48, -0.01); Cl (-5.53, 8.26, -5.49); Na (-5.52, 8.24, -2.70); Cl (-5.46, 8.24, 0.03); Na (-2.74, -5.50, -2.78); Cl (-2.77, -2.76, -2.71); Cl (-2.74, -0.02, -0.01); Cl (-2.74, 2.74, -2.72); Na (-2.73, 2.77, 0.01); Na (-2.72, 5.47, -2.76); Cl (-2.77, 8.22, -2.73); Na (-0.01, -0.04, 0.01); Cl (0.03, 2.73, -0.01); Cl (2.73, -0.01, 0.00); Na (2.74, 2.74, 0.03); Na (5.51, -8.26, -2.77); Na (5.51, -5.50, -5.49); Cl (5.52, -5.50, -2.72); Na (5.49, -5.49, 0.00); Cl (5.51, -2.73, -5.50); Na (5.51, -2.70, -2.76); Cl (5.48, -2.74, -0.00); Cl (5.50, 0.02, -2.78); Na (5.49, -0.04, -0.03); Cl (5.53, 2.76, -5.52); Na (5.50, 2.75, -2.75); Cl (5.49, 2.76, -0.00); Na (5.51, 5.49, -5.51); Cl (5.52, 5.49, -2.76); Na (5.49, 5.49, -0.01); Na (5.47, 8.22, -2.77); Cl (5.50, 8.22, 0.04); Na (8.27, -5.51, -2.78); Cl (8.25, -5.46, 0.01); Cl (8.28, -2.75, -2.75); Na (8.26, -2.74, 0.02); Cl (8.24, 0.02, 0.01); Cl (8.25, 2.77, -2.75); Na (8.25, 2.76, -0.02); Na (8.26, 5.51, -2.72); Cl (8.27, 5.50, 0.00); Cl (8.27, 8.26, -2.80)

Relaxed (Å):
Na (-6.08, 0.13, -2.65); Na (-6.21, 5.18, -6.18); Na (0.31, -4.59, -0.77); Na (-1.93, -3.06, -2.84); Cl (-1.98, -3.56, -0.14); Na (-4.26, -1.78, -0.20); Cl (-4.14, -1.66, -2.94); Na (-2.54, 0.51, -2.34); Cl (-6.42, -0.25, -0.12); Cl (-4.66, 2.32, -2.53); Na (-4.83, 1.90, 0.25); Cl (-4.83, 2.98, -6.55); Na (-3.10, 3.41, -4.49); Cl (-3.81, 4.28, 0.58); Na (-3.34, 4.60, -7.95); Cl (-2.16, 5.81, -2.74); Na (-4.60, 5.12, -1.75); Cl (-4.63, 6.79, -7.50); Na (-3.36, 6.78, -5.08); Cl (-5.69, 6.13, -3.87); Na (-0.61, -1.19, 0.34); Cl (-0.29, -1.07, -2.35); Cl (-2.71, 0.30, 0.34); Cl (-0.93, 2.47, -2.99); Na (-1.47, 4.10, -0.68); Na (0.03, 4.74, -4.04); Cl (-1.53, 4.95, -6.15); Na (1.18, 1.53, -1.58); Cl (1.12, 3.90, -0.09); Cl (1.54, 0.18, 0.76); Na (2.87, 2.38, 1.54); Na (4.73, -8.32, -2.98); Na (2.34, -5.29, -4.85); Cl (3.93, -7.33, -5.20); Na (5.12, -4.10, -1.48); Cl (0.28, -4.62, -3.44); Na (1.94, -2.31, -2.94); Cl (2.69, -3.57, -0.60); Cl (3.20, -0.01, -2.85); Na (3.76, -1.06, 0.04); Cl (2.61, 4.33, -3.85); Na (4.22, 2.38, -3.38); Cl (5.24, 0.08, 1.89); Na (3.15, 5.07, -1.40); Cl (4.46, 2.73, -0.70); Na (6.38, 2.12, 2.90); Na (5.70, 4.81, 1.08); Cl (4.47, 3.85, 3.13); Na (5.82, -5.54, -4.67); Cl (6.22, -6.41, -2.24); Cl (4.27, -3.48, -4.23); Na (5.61, -0.84, -3.48); Cl (6.22, -1.79, -1.16); Cl (6.78, 1.57, -3.20); Na (6.52, 0.85, -0.37); Na (6.91, 3.85, -1.70); Cl (7.75, 3.03, 0.76); Cl (5.62, 6.09, -1.17)

## Tree cut from table salt, Na12Cl12

Root-mean-square spreads of the atoms along three axes (Å): as cut 3.3 × 2.8 × 2.2, relaxed 4.0 × 2.8 × 1.3

Energy released: 13.5 eV, ±2%